Computed positions (Å), relaxed molecules. Atoms in the order of the SMILES, hydrogens last

{"atoms": ["C", "C", "C", "C", "N", "C", "C", "C", "C", "C", "C", "N", "C", "C", "O", "C", "H", "H", "H", "H", "H", "H", "H", "H", "H", "H", "H", "H", "H", "H", "H", "H"],
 "positions": [[0.895, 3.902, -3.169], [1.096, 3.06, -1.993], [1.263, 2.371, -1.016], [1.439, 1.535, 0.175], [0.382, 1.728, 1.167], [-0.738, 1.182, 0.933], [-1.147, 0.338, -0.246], [-0.659, -1.087, -0.121], [-0.932, -1.844, 1.02], [-0.489, -3.152, 1.134], [0.245, -3.747, 0.105], [0.64, -5.086, 0.195], [0.52, -2.997, -1.038], [0.073, -1.685, -1.142], [-1.754, 1.304, 1.814], [-1.459, 2.059, 2.986], [0.207, 4.715, -2.944], [1.837, 4.337, -3.497], [0.481, 3.326, -3.994], [2.383, 1.797, 0.651], [1.515, 0.486, -0.128], [-0.747, 0.784, -1.156], [-2.234, 0.362, -0.311], [-1.498, -1.4, 1.829], [-0.717, -3.724, 2.024], [1.449, -5.312, -0.361], [0.745, -5.418, 1.138], [1.084, -3.443, -1.848], [0.304, -1.117, -2.035], [-2.37, 2.049, 3.573], [-0.637, 1.604, 3.536], [-1.176, 3.076, 2.723]]}

Bonds of each atom but hydrogen, with their lengths:
C1: C2 1.460, H17 1.089, H18 1.088, H19 1.088
C2: C1 1.460, C3 1.207
C3: C2 1.207, C4 1.466
C4: C3 1.466, N5 1.462, H20 1.089, H21 1.095
N5: C4 1.462, C6 1.268
C6: N5 1.268, C7 1.507, O15 1.350
C7: C6 1.507, C8 1.511, H22 1.090, H23 1.089
C8: C7 1.511, C9 1.396, C14 1.391
C9: C8 1.396, C10 1.386, H24 1.083
C10: C9 1.386, C11 1.397, H25 1.082
C11: C10 1.397, N12 1.399, C13 1.394
N12: C11 1.399, H26 1.007, H27 1.005
C13: C11 1.394, C14 1.390, H28 1.083
C14: C8 1.391, C13 1.390, H29 1.083
O15: C6 1.350, C16 1.425
C16: O15 1.425, H30 1.084, H31 1.089, H32 1.088

Double bond: N5=C6
Triple bond: C2#C3
Aromatic bonds: C8:C9, C8:C14, C9:C10, C10:C11, C11:C13, C13:C14

SMILES: CC#CC/N=C(\Cc1ccc(N)cc1)OC


{"atoms": ["C", "C", "C", "C", "C", "C", "N", "C", "C", "C", "H", "H", "H", "H", "H", "H", "H", "H", "H", "H", "H", "H", "H"],
 "positions": [[-0.22, -1.385, 1.516], [-0.881, -0.12, 0.969], [-0.715, 1.047, 1.945], [-0.341, 0.25, -0.391], [-1.153, 0.49, -1.435], [-2.574, 0.365, -1.351], [-3.728, 0.271, -1.304], [1.133, 0.331, -0.521], [1.878, -0.829, -1.148], [1.834, 0.501, -1.836], [-0.67, -1.651, 2.472], [-0.346, -2.224, 0.834], [0.847, -1.235, 1.676], [-1.949, -0.313, 0.861], [-1.152, 0.788, 2.908], [0.337, 1.28, 2.11], [-1.211, 1.942, 1.573], [-0.767, 0.804, -2.393], [1.63, 0.773, 0.331], [2.801, -1.146, -0.686], [1.271, -1.62, -1.562], [2.73, 1.101, -1.836], [1.243, 0.578, -2.735]]}

Bonds of each atom but hydrogen, with their lengths:
C1: C2 1.529, H11 1.090, H12 1.089, H13 1.089
C2: C1 1.529, C3 1.530, C4 1.509, H14 1.091
C3: C2 1.530, H15 1.089, H16 1.090, H17 1.089
C4: C2 1.509, C5 1.344, C8 1.482
C5: C4 1.344, C6 1.429, H18 1.080
C6: C5 1.429, N7 1.159
N7: C6 1.159
C8: C4 1.482, C9 1.515, C10 1.500, H19 1.081
C9: C8 1.515, C10 1.498, H20 1.080, H21 1.080
C10: C8 1.500, C9 1.498, H22 1.078, H23 1.079

Double bond: C4=C5
Triple bond: C6#N7

SMILES: CC(C)/C(=C\C#N)C1CC1


{"atoms": ["C", "C", "C", "C", "N", "C", "C", "C", "C", "C", "C", "C", "C", "S", "H", "H", "H", "H", "H", "H", "H", "H", "H", "H", "H", "H", "H"],
 "positions": [[1.704, -1.415, -3.339], [1.42, -0.448, -2.472], [0.397, -0.524, -1.371], [-0.351, -1.784, -1.403], [-0.937, -2.781, -1.402], [1.055, -0.328, 0.004], [0.058, -0.352, 1.164], [0.709, -0.132, 2.505], [2.003, 0.102, 2.724], [-1.063, 0.629, 0.951], [-2.357, 0.36, 0.597], [-3.135, 1.534, 0.398], [-2.415, 2.675, 0.6], [-0.795, 2.329, 1.042], [1.186, -2.365, -3.32], [2.464, -1.273, -4.092], [1.953, 0.495, -2.514], [-0.335, 0.277, -1.512], [1.805, -1.106, 0.15], [1.573, 0.633, -0.017], [-0.414, -1.339, 1.185], [0.029, -0.162, 3.349], [2.371, 0.252, 3.727], [2.727, 0.147, 1.924], [-2.728, -0.648, 0.474], [-4.178, 1.531, 0.121], [-2.749, 3.696, 0.528]]}

Bonds of each atom but hydrogen, with their lengths:
C1: C2 1.329, H15 1.082, H16 1.079
C2: C1 1.329, C3 1.505, H17 1.084
C3: C2 1.505, C4 1.466, C6 1.537, H18 1.094
C4: C3 1.466, N5 1.156
N5: C4 1.156
C6: C3 1.537, C7 1.530, H19 1.090, H20 1.092
C7: C6 1.530, C8 1.507, C10 1.505, H21 1.094
C8: C7 1.507, C9 1.333, H22 1.084
C9: C8 1.333, H23 1.079, H24 1.080
C10: C7 1.505, C11 1.368, S14 1.723
C11: C10 1.368, C12 1.422, H25 1.081
C12: C11 1.422, C13 1.364, H26 1.079
C13: C12 1.364, S14 1.714, H27 1.077
S14: C10 1.723, C13 1.714

Double bonds: C1=C2, C8=C9
Triple bond: C4#N5
Aromatic bonds: C10:C11, C10:S14, C11:C12, C12:C13, C13:S14

SMILES: C=C[C@@H](C#N)C[C@@H](C=C)c1cccs1


{"atoms": ["C", "C", "O", "C", "C", "O", "C", "C", "C", "C", "H", "H", "H", "H", "H", "H", "H", "H", "H", "H", "H", "H", "H", "H", "H", "H"],
 "positions": [[0.103, -3.727, -0.033], [-0.576, -2.432, -0.386], [-1.572, -2.408, -1.084], [0.051, -1.172, 0.168], [-0.512, 0.102, -0.448], [-1.901, 0.194, -0.171], [0.157, 1.394, 0.043], [-0.043, 1.58, 1.546], [1.649, 1.365, -0.281], [-0.482, 2.569, -0.698], [-0.532, -4.568, -0.298], [1.041, -3.794, -0.585], [0.349, -3.754, 1.028], [-0.127, -1.177, 1.248], [1.131, -1.248, 0.03], [-0.36, 0.049, -1.534], [-2.297, -0.582, -0.581], [-1.102, 1.564, 1.799], [0.462, 0.802, 2.121], [0.373, 2.539, 1.858], [2.095, 2.335, -0.056], [1.82, 1.158, -1.339], [2.184, 0.618, 0.305], [-0.018, 3.505, -0.384], [-0.343, 2.467, -1.776], [-1.548, 2.62, -0.496]]}

Bonds of each atom but hydrogen, with their lengths:
C1: C2 1.504, H11 1.087, H12 1.090, H13 1.089
C2: C1 1.504, O3 1.216, C4 1.512
O3: C2 1.216
C4: C2 1.512, C5 1.523, H14 1.095, H15 1.091
C5: C4 1.523, O6 1.419, C7 1.536, H16 1.098
O6: C5 1.419, H17 0.963
C7: C5 1.536, C8 1.528, C9 1.527, C10 1.529
C8: C7 1.528, H18 1.089, H19 1.091, H20 1.091
C9: C7 1.527, H21 1.091, H22 1.092, H23 1.090
C10: C7 1.529, H24 1.091, H25 1.092, H26 1.086

Double bond: C2=O3

SMILES: CC(=O)C[C@@H](O)C(C)(C)C


{"atoms": ["N", "C", "C", "C", "C", "C", "C", "C", "C", "C", "C", "C", "C", "H", "H", "H", "H", "H", "H", "H", "H", "H", "H", "H"],
 "positions": [[-2.391, 3.784, 0.391], [-1.621, 2.624, 0.28], [-0.982, 2.304, -0.919], [-0.268, 1.122, -1.045], [-0.163, 0.219, 0.017], [0.602, -1.038, -0.119], [1.363, -1.531, 0.945], [2.084, -2.712, 0.818], [2.06, -3.422, -0.377], [1.308, -2.941, -1.444], [0.584, -1.762, -1.314], [-0.807, 0.548, 1.212], [-1.525, 1.727, 1.345], [-2.124, 4.519, -0.241], [-2.484, 4.128, 1.332], [-1.042, 2.989, -1.754], [0.238, 0.908, -1.976], [1.409, -0.971, 1.869], [2.672, -3.071, 1.65], [2.623, -4.338, -0.477], [1.276, -3.49, -2.374], [-0.019, -1.41, -2.14], [-0.766, -0.139, 2.046], [-2.029, 1.95, 2.277]]}

Bonds of each atom but hydrogen, with their lengths:
N1: C2 1.397, H14 1.005, H15 1.006
C2: N1 1.397, C3 1.396, C13 1.396
C3: C2 1.396, C4 1.387, H16 1.082
C4: C3 1.387, C5 1.398, H17 1.081
C5: C4 1.398, C6 1.478, C12 1.397
C6: C5 1.478, C7 1.398, C11 1.397
C7: C6 1.398, C8 1.390, H18 1.081
C8: C7 1.390, C9 1.390, H19 1.080
C9: C8 1.390, C10 1.391, H20 1.080
C10: C9 1.391, C11 1.390, H21 1.080
C11: C6 1.397, C10 1.390, H22 1.082
C12: C5 1.397, C13 1.387, H23 1.081
C13: C2 1.396, C12 1.387, H24 1.083

Aromatic bonds: C2:C3, C2:C13, C3:C4, C4:C5, C5:C12, C6:C7, C6:C11, C7:C8, C8:C9, C9:C10, C10:C11, C12:C13

SMILES: Nc1ccc(-c2ccccc2)cc1


{"atoms": ["C", "C", "C", "C", "C", "F", "C", "O", "Cl", "H", "H", "H", "H", "H", "H"],
 "positions": [[2.631, 0.139, -1.162], [1.343, -0.214, -1.045], [0.558, 0.222, 0.092], [-0.739, -0.03, 0.365], [-1.383, 0.566, 1.575], [-1.805, -0.446, 2.427], [-1.545, -0.896, -0.528], [-1.145, -1.766, -1.231], [-3.288, -0.507, -0.518], [3.115, 0.746, -0.409], [3.225, -0.178, -2.006], [0.874, -0.834, -1.793], [1.083, 0.86, 0.797], [-0.663, 1.178, 2.114], [-2.258, 1.16, 1.322]]}

Bonds of each atom but hydrogen, with their lengths:
C1: C2 1.341, H10 1.082, H11 1.080
C2: C1 1.341, C3 1.449, H12 1.079
C3: C2 1.449, C4 1.349, H13 1.086
C4: C3 1.349, C5 1.495, C7 1.482
C5: C4 1.495, F6 1.389, H14 1.088, H15 1.087
F6: C5 1.389
C7: C4 1.482, O8 1.188, Cl9 1.786
O8: C7 1.188
Cl9: C7 1.786

Double bonds: C1=C2, C3=C4, C7=O8

SMILES: C=C/C=C(/CF)C(=O)Cl